Distorted molecules, calculated positions (Å) and forces (eV/Å, ±0.009). Atoms in the order of the SMILES, hydrogens last

Nc1ccc(C[C@H](O)F)cc1

Energy above the relaxed shape: 7.992 eV

atom x y z Fx Fy Fz
N1 2.326 -2.178 1.889 -2.497 0.468 -3.546
C2 1.185 -1.355 1.146 4.027 0.174 6.943
C3 0.797 -0.140 1.737 1.552 0.887 1.668
C4 -0.150 0.642 0.985 4.485 2.194 9.630
C5 -0.600 0.007 -0.001 -6.527 2.399 -9.306
C6 -1.513 0.894 -0.873 -8.192 1.753 0.111
C7 -1.191 2.154 -1.568 3.744 0.518 -5.427
O8 -0.150 1.846 -2.557 0.957 -2.347 0.991
F9 -0.567 3.039 -0.797 -0.025 1.298 2.064
C10 -0.405 -1.189 -0.601 11.340 5.808 20.252
C11 0.461 -1.873 0.209 1.067 -6.688 -7.895
H12 2.174 -3.198 1.657 0.129 1.722 0.750
H13 2.184 -1.968 2.847 -0.067 -0.316 0.998
H14 1.353 0.142 2.785 -1.607 -0.286 -2.865
H15 -0.514 1.603 1.470 0.445 -1.297 -1.381
H16 -2.440 1.582 -0.246 2.048 -2.594 -0.400
H17 -2.314 0.371 -1.638 2.381 0.630 1.841
H18 -1.807 2.800 -2.355 -0.291 -1.879 2.446
H19 0.376 1.065 -2.154 -1.075 2.017 -1.116
H20 -0.807 -1.405 -1.270 -10.660 -6.368 -18.260
H21 0.925 -2.842 -0.446 -1.236 1.911 2.501

Bond to hydrogen, length, relaxed length, force on H away from its neighbour:
N1–H12 1.057 1.006 -1.845
N1–H13 0.991 1.006 0.907
C3–H14 1.219 1.081 -3.261
C4–H15 1.136 1.082 -1.829
C6–H16 1.314 1.090 -2.995
C6–H17 1.225 1.090 -2.976
C7–H18 1.190 1.087 -2.487
O8–H19 1.024 0.964 -2.529
C10–H20 0.810 1.083 22.075
C11–H21 1.258 1.084 -3.229

CN(C)CC[C@H](Cl)c1ccc(F)cc1

Energy above the relaxed shape: 2.415 eV

atom x y z Fx Fy Fz
C1 -1.656 -2.447 1.095 -0.297 -2.495 -5.902
N2 -1.447 -1.344 0.184 2.850 2.126 1.459
C3 -2.542 -1.002 -0.688 3.087 -2.013 -3.530
C4 -1.078 -0.157 1.025 -5.603 1.292 -0.225
C5 0.131 -0.140 1.858 -0.208 -2.658 -0.582
C6 1.279 -0.486 0.999 1.586 -0.416 -2.831
Cl7 2.759 -0.592 1.940 0.843 -0.128 0.814
C8 1.527 0.549 -0.133 -0.186 -0.831 1.834
C9 1.255 0.262 -1.404 -1.205 -1.310 -3.553
C10 1.284 1.203 -2.500 1.013 -0.294 3.995
C11 1.700 2.423 -2.175 0.958 2.209 4.416
F12 1.824 3.398 -3.056 -0.002 0.496 -0.745
C13 2.008 2.832 -0.719 -1.084 -2.674 -5.260
C14 1.931 1.844 0.187 0.042 1.199 2.145
H15 -0.779 -2.808 1.557 0.767 0.192 1.027
H16 -1.897 -3.308 0.307 0.228 1.149 1.853
H17 -2.526 -2.286 1.605 -1.987 0.130 2.329
H18 -3.432 -0.878 -0.221 -2.922 0.852 1.606
H19 -2.271 -0.159 -1.408 -0.341 -0.918 1.321
H20 -2.650 -1.923 -1.365 -0.137 1.216 0.745
H21 -1.211 0.726 0.396 0.783 -0.055 -0.263
H22 -2.081 0.032 1.694 2.099 -0.433 -0.621
H23 0.267 0.722 2.426 0.129 1.653 0.624
H24 0.053 -0.964 2.540 -0.044 -0.343 0.830
H25 1.196 -1.519 0.519 -0.315 1.521 0.637
H26 0.919 -0.735 -1.726 0.155 0.310 0.625
H27 1.069 1.028 -3.463 -0.842 -1.209 -3.125
H28 2.277 3.823 -0.639 0.583 1.853 0.801
H29 2.103 2.131 1.236 0.050 -0.420 -0.423

Bond to hydrogen, length, relaxed length, force on H away from its neighbour:
C1–H15 1.055 1.088 1.022
C1–H16 1.192 1.088 -2.101
C1–H17 1.021 1.102 2.876
C3–H18 1.013 1.101 3.413
C3–H19 1.141 1.088 -1.592
C3–H20 1.148 1.089 -1.402
C4–H21 1.092 1.091 0.012
C4–H22 1.220 1.103 -2.133
C5–H23 1.041 1.091 1.726
C5–H24 1.072 1.090 0.795
C6–H25 1.142 1.086 -1.621
C9–H26 1.100 1.083 -0.511
C10–H27 1.002 1.080 3.395
C13–H28 1.030 1.081 1.997
C14–H29 1.101 1.082 -0.505